Computed geometry (gas phase, Å, at the energy minimum)

27
C9H14O3S
C 1.4510 1.2178 0.1947
C 2.5507 -0.8004 0.2349
O 2.5780 0.5878 0.6103
H -3.5078 1.0010 -0.8113
H 1.6302 -0.5126 2.7416
C -1.4862 1.7445 -1.2056
H -1.3864 -0.7196 -2.2018
H 2.9377 -1.3935 1.0604
S 0.2173 -1.8444 1.3391
C -0.9106 0.5166 -0.4661
C -2.7234 0.8891 -1.5579
H 3.1877 -0.9384 -0.6384
O 1.0384 -3.0256 1.7038
H 1.0039 -1.8989 -0.8313
H -1.6236 2.6576 -0.6345
C 1.0957 -1.1092 -0.0870
C 0.5728 0.2400 -0.5692
H -2.3347 -1.2169 -0.7853
C 0.5566 -0.6066 2.5995
H 0.8639 0.3446 -1.6221
H 0.0952 -0.9948 3.5043
H -1.2307 0.5386 0.5771
H -3.1565 1.0042 -2.5478
H -0.8935 1.9684 -2.0933
O 1.2333 2.3690 0.4329
H 0.1124 0.3528 2.3411
C -1.8716 -0.3712 -1.2883
SMILES: C[S@](=O)[C@@H]1COC(=O)[C@@H]1C1CCC1